Calculated bonds broken and formed (isolated molecules, 298.15 K, bond dissociation enthalpies in kcal/mol, ±0.5 kcal/mol)

CC(=O)Oc1coc(CO)n1 + chloromethane, CCl → COc1coc(CO)n1 + acetyl chloride, CC(=O)Cl
Broken: O-C in CC(=O)Oc1coc(CO)n1 70.9, C-Cl in chloromethane, CCl 83.6
Formed: O-C in COc1coc(CO)n1 58.8, C-Cl in acetyl chloride, CC(=O)Cl 84.2
ΔH = 154.5 - 143.0 = 11.5 kcal/mol

Fc1ncccc1Br + hydrogen chloride, Cl → Fc1nc(Cl)ccc1Br + hydrogen, [H][H]
Broken: C-H in Fc1ncccc1Br 109.5, Cl-H in hydrogen chloride, Cl 103.0
Formed: C-Cl in Fc1nc(Cl)ccc1Br 93.4, H-H in hydrogen, [H][H] 104.1
ΔH = 212.5 - 197.5 = 15.0 kcal/mol

N#CC(O)C(=O)OCCl + hydrogen peroxide, OO → water, O + N#CC(O)C(=O)OC(O)Cl
Broken: H-C in N#CC(O)C(=O)OCCl 99.5, O-O in hydrogen peroxide, OO 50.1
Formed: H-O in water, O 118.6, C-O in N#CC(O)C(=O)OC(O)Cl 101.4
ΔH = 149.6 - 220.0 = -70.4 kcal/mol

CP(C)c1[nH]ncc1N + methane, C → CP(C)C + Nc1cn[nH]c1
Broken: P-C in CP(C)c1[nH]ncc1N 95.8, C-H in methane, C 104.7
Formed: P-C in CP(C)C 74.2, C-H in Nc1cn[nH]c1 120.0
ΔH = 200.5 - 194.2 = 6.3 kcal/mol